# Electron affinities of radicals (computed, gas phase, 298.15 K, machine-learned potential, ±2 kJ/mol)

radical: anion; electron affinity (kJ/mol)
- CCc1c[nH]c2cc(C[NH])ccc12: CCc1c[nH]c2cc(C[NH-])ccc12; 90.1
- [NH]CCOC(=O)O: [NH-]CCOC(=O)O; 108.7
- CC1COC([O])C1: CC1COC([O-])C1; 221.0
- CCC1=C[N]c2cc(CN)ccc21: CCc1c[n-]c2cc(CN)ccc12; 233.1
- [CH2]C(=O)OCNC(=O)NCC1CC1: [CH2-]C(=O)OCNC(=O)NCC1CC1; 234.1
- CC(=O)OCNC(=O)[N]CC1CC1: CC(=O)OCNC(=O)[N-]CC1CC1; 269.5
- CC(=O)OC[N]C(=O)NCC1CC1: CC(=O)OC[N-]C(=O)NCC1CC1; 273.8
- CCN1C(=O)[CH]C(=O)NC1=O: CCn1c(=O)[cH-]c(=O)[nH]c1=O; 327.2
- CCOc1ccccc1S([NH])(=O)=O: CCOc1ccccc1S([NH-])(=O)=O; 330.2
- NCCOC([O])=O: NCCOC(=O)[O-]; 366.1
- CCN1C(=O)CC(=O)[N]C1=O: CCN1C(=O)CC(=O)[N-]C1=O; 406.0